Tautomeric equilibria (computed, isolated molecules, 298.15 K, ±0.018 eV)

tautomer A	tautomer B	ΔH (A to B) (eV)	ΔG (A to B) (eV)
[O-][N+](O)=C1CC=CCC1	O=[N+]([O-])C1CC=CCC1	-0.497	-0.485
N=CC=C1C=CNC=C1	NC=Cc1ccncc1	-0.660	-0.680
N=CCc1ccncc1	NC=Cc1ccncc1	-0.099	-0.093
O=C1CC=CC=C1CO	OCc1ccccc1O	-0.797	-0.751